Proton affinities of C=CC1CCN(c2ccccc2)C(=O)C1, calculated (isolated molecules, 298.15 K, from a machine-learned potential, ±3 kJ/mol):

ion formed: atom, proton affinity (kJ/mol)
C=CC1CCN(c2ccccc2)C(=[OH+])C1: O, 945.4